## Bond dissociation enthalpies, calculated (isolated molecules, 298.15 K, ±2 kJ/mol)

### OCCC(Cl)CCB(O)O

bond,radicals formed,bond dissociation enthalpy (kJ/mol)
C-Cl,OCC[CH]CCB(O)O + [Cl] (chlorine atom),351.9
C-C,[CH2]C(Cl)CCO + [CH2]B(O)O,358.2
C-C,[CH2]O + [CH2]C(Cl)CCB(O)O,366.9
C-C,OCC[CH]Cl + [CH2]CB(O)O,370.3
C-C,[CH2]CO + OB(O)CC[CH]Cl,377.3
C-O,[OH] (hydroxyl radical) + [CH2]CC(Cl)CCB(O)O,399.8
C-H,OCCC(Cl)C[CH]B(O)O + [H] (hydrogen atom),399.9
C-H,OCCC(Cl)[CH]CB(O)O + [H] (hydrogen atom),401.4
C-H,O[CH]CC(Cl)CCB(O)O + [H] (hydrogen atom),408.8
C-H,OCC[C](Cl)CCB(O)O + [H] (hydrogen atom),414.4
C-H,OC[CH]C(Cl)CCB(O)O + [H] (hydrogen atom),420.4
C-B,[CH2]CC(Cl)CCO + O[B]O,437.9
O-H,[O]CCC(Cl)CCB(O)O + [H] (hydrogen atom),443.1
O-H,[O]B(O)CCC(Cl)CCO + [H] (hydrogen atom),485.4
B-O,O[B]CCC(Cl)CCO + [OH] (hydroxyl radical),629.8

### CC(=O)OCCC(CN)CC(C)C

bond,radicals formed,bond dissociation enthalpy (kJ/mol)
C-C,CC(=O)OCC[CH]CC(C)C + [CH2]N,337.7
C-N,[CH2]C(CCOC(C)=O)CC(C)C + [NH2] (amino radical),358.7
C-C,[CH2]C(CN)CCOC(C)=O + C[CH]C (isopropyl radical),364.3
C-C,C[CH]CC(CN)CCOC(C)=O + [CH3] (methyl radical),366.9
C-C,CC(=O)OCC[CH]CN + [CH2]C(C)C,367.9
C-C,[CH2]COC(C)=O + CC(C)C[CH]CN,372.8
C-C,[CH2]OC(C)=O + [CH2]C(CN)CC(C)C,375.3
C-O,CC([O])=O + [CH2]CC(CN)CC(C)C,376.6
C-H,CC(=O)OCCC([CH]N)CC(C)C + [H] (hydrogen atom),379.9
C-C,[CH3] (methyl radical) + CC(C)CC(CN)CCO[C]=O,396.3
C-H,C[C](C)CC(CN)CCOC(C)=O + [H] (hydrogen atom),402.9
C-H,CC(=O)OCC[C](CN)CC(C)C + [H] (hydrogen atom),404.1
C-H,CC(=O)O[CH]CC(CN)CC(C)C + [H] (hydrogen atom),410.6
C-H,[CH2]C(=O)OCCC(CN)CC(C)C + [H] (hydrogen atom),411.9
C-H,CC(=O)OC[CH]C(CN)CC(C)C + [H] (hydrogen atom),412.8
C-H,CC(=O)OCCC([CH]C(C)C)CN + [H] (hydrogen atom),415.0
N-H,CC(=O)OCCC(C[NH])CC(C)C + [H] (hydrogen atom),417.1
C-O,C[C]=O (acetyl radical) + CC(C)CC(CN)CC[O],421.5
C-H,[CH2]C(C)CC(CN)CCOC(C)=O + [H] (hydrogen atom),425.9

### CC(CS(C)(=O)=O)C1CC1

bond,radicals formed,bond dissociation enthalpy (kJ/mol)
C-S,CC(C[S](=O)=O)C1CC1 + [CH3] (methyl radical),294.8
C-S,[CH2]C(C)C1CC1 + C[S](=O)=O,302.7
C-C,[CH3] (methyl radical) + CS(=O)(=O)C[CH]C1CC1,353.7
C-C,C[CH]C1CC1 + [CH2]S(C)(=O)=O,376.0
C-H,C[C](CS(C)(=O)=O)C1CC1 + [H] (hydrogen atom),388.5
C-C,C[CH]CS(C)(=O)=O + [CH]1CC1,399.9
C-H,CC([CH]S(C)(=O)=O)C1CC1 + [H] (hydrogen atom),416.1
C-H,[CH2]C(CS(C)(=O)=O)C1CC1 + [H] (hydrogen atom),426.9
C-H,[CH2]S(=O)(=O)CC(C)C1CC1 + [H] (hydrogen atom),435.9
C-H,CC(CS(C)(=O)=O)[C]1CC1 + [H] (hydrogen atom),446.4
C-H,CC(CS(C)(=O)=O)C1[CH]C1 + [H] (hydrogen atom),456.2